# Calculated bond dissociation enthalpies of C1=NC1c1ccncc1 (isolated molecules, 298.15 K, ±0.5 kcal/mol)

| bond | radicals formed | bond dissociation enthalpy (kcal/mol) |
| --- | --- | --- |
| C-C | [CH]1C=N1 + [c]1ccncc1 | 108.7 |
| C-H | [C]1=NC1c1ccncc1 + [H] | 96.6 |
| C-H | C1=N[C]1c1ccncc1 + [H] | 97.3 |
| C-H | [c]1cnccc1C1C=N1 + [H] | 113.4 |
| C-H | [c]1cc(C2C=N2)ccn1 + [H] | 107.4 |